Reaction enthalpies from bond strengths (calculated, gas phase, 298.15 K, bond dissociation enthalpies in kcal/mol, ±0.5 kcal/mol)

CC(C)C1COOO1 + chloromethane, CCl → CCC(C)C1COOO1 + hydrogen chloride, Cl; broken C-H in CC(C)C1COOO1 102.3, C-Cl in chloromethane, CCl 83.6; formed C-C in CCC(C)C1COOO1 89.4, H-Cl in hydrogen chloride, Cl 103.0; ΔH 185.9 - 192.4 = -6.5 kcal/mol